Calculated electron affinities of radicals (gas phase, 298.15 K, ±2 kJ/mol):

radical: anion | electron affinity (kJ/mol)
- [CH2]C(=O)N1CCC(NC(C)=O)CC1: [CH2-]C(=O)N1CCC(NC(C)=O)CC1 | 172.2
- [CH2]C(=O)NC1CCN(C(C)=O)CC1: [CH2-]C(=O)NC1CCN(C(C)=O)CC1 | 172.3
- N[C](C(=O)NCC=O)C(F)(F)F: N[C-](C(=O)NCC=O)C(F)(F)F | 194.6
- NC(C(=O)N[CH]C=O)C(F)(F)F: NC(C(=O)N[CH-]C=O)C(F)(F)F | 223.4
- CC(=O)[N]C1CCN(C(C)=O)CC1: CC(=O)[N-]C1CCN(C(C)=O)CC1 | 292.0
- NC(C(=O)[N]CC=O)C(F)(F)F: NC(C(=O)[N-]CC=O)C(F)(F)F | 363.2
- N#CC1=Nc2ccccc2[N]1: N#Cc1nc2ccccc2[n-]1 | 374.7